Isomers, computed (isolated molecules, 298.15 K):

**C6H10OS (±0.18 kcal/mol)**

isomer	enthalpy above the lowest of these (kcal/mol)
OC/C=C\[C@@H]1C[C@H]1S	1.0
OC/C=C\[C@@H]1C[C@@H]1S	1.8
OC/C=C/[C@@H]1C[C@H]1S	0.6
OC/C=C/[C@@H]1C[C@@H]1S	0.0

**C7H4N2O2 (±0.5 kcal/mol)**

isomer	enthalpy above the lowest of these (kcal/mol)
N#Cc1ccc(C(=O)O)cn1	0.0
C#Cc1ncc(C(=O)O)cn1	36.7
N#Cc1ccncc1C(=O)O	2.9
C#Cc1cnc(C(=O)O)cn1	39.0
C#Cc1ncccc1[N+](=O)[O-]	113.9
N#Cc1ccccc1[N+](=O)[O-]	74.5
C#Cc1cncc([N+](=O)[O-])c1	109.3
C#Cc1cccc([N+](=O)[O-])n1	109.6
N#Cc1cnccc1C(=O)O	2.9
N#Cc1ncccc1C(=O)O	3.4
C#Cc1ccc(C(=O)O)nn1	55.8
C#Cc1cnc(C(=O)O)nc1	37.4

**C19H31ClN2O2 (±0.3 kcal/mol)**

isomer	enthalpy above the lowest of these (kcal/mol)
N#C[C@@]1([C@@H](O)[C@@H](/C=N\O)CC2CCCCCC2)CCC[C@H](Cl)CC1	2.6
N#C[C@@]1([C@@H](O)[C@@H](/C=N/O)CC2CCCCCC2)CCC[C@H](Cl)CC1	0.0
N#C[C@@]1([C@@H](O)[C@H](/C=N/O)CC2CCCCCC2)CCC[C@H](Cl)CC1	1.2
N#C[C@@]1([C@@H](O)[C@@H](/C=N/O)CC2CCCCCC2)CCC[C@@H](Cl)CC1	0.1

**C12H24O (±0.2 kcal/mol)**

isomer	enthalpy above the lowest of these (kcal/mol)
CCO[C@@H]1CCCCCC[C@H]1CC	0.4
CCO[C@@H]1CCCCCC[C@@H]1CC	0.0

**C11H7N5O (±0.3 kcal/mol)**

isomer	enthalpy above the lowest of these (kcal/mol)
C#Cc1cccc(/C(C=O)=N\c2nnn[nH]2)c1	0.9
C#Cc1cccc(/C(C=O)=N/c2nnn[nH]2)c1	0.0

**C8H12F3OP (±0.6 kcal/mol)**

isomer	enthalpy above the lowest of these (kcal/mol)
CP(C)[C@@H]1CC[C@H](C(F)(F)F)C1=O	0.0
C=C(CO/C=C/C(F)(F)F)P(C)C	39.4
CP(C)[C@@H]1CO[C@@H]2[C@H]1[C@H]2C(F)(F)F	32.3
CP(C)/C=C/[C@@H]1C[C@H]1OC(F)(F)F	37.8
C=C[C@@H](O/C=C/P(C)C)C(F)(F)F	39.1
CP(C)/C=C(/OC(F)(F)F)C1CC1	35.4
CP(C)[C@@H]1CCC=C1OC(F)(F)F	15.2